## Binding of pairs of molecules, calculated (isolated molecules, best geometry found, against the relaxed molecules far apart, ±0.1 kcal/mol)

pair                        energy gained on contact (kcal/mol)
C#CCCCBr with C             1.5
C=C(O)COC with C            1.6
O=CC1CC1 with c1ccncc1      3.6
O=C=C(Cl)CBr with C#N       4.1
CC(C)(C)CP with Br          4.4
CCSSC[SiH3] with CC(=O)O    4.9
Cl with CSSC                5.0
CCCC(=O)Cl with OC=O        5.3
C=CCC(=N)N with C#N         8.0
C[C@@H](Br)CCO with CN(C)C  8.4
C#CS(C)(=O)=O with F        8.5
NC=O with C1CCOC1           9.4

18
C#CCCCBr and C, energy gained on contact 1.5 kcal/mol
C 1.546 -0.510 1.798
C 0.693 -1.191 1.286
C -0.329 -1.997 0.622
C -0.328 -1.796 -0.894
C -0.610 -0.371 -1.316
Br -2.425 0.169 -0.846
H 2.293 0.081 2.268
H -0.157 -3.049 0.848
H -1.309 -1.738 1.024
H -1.060 -2.464 -1.347
H 0.655 -2.064 -1.289
H 0.043 0.340 -0.820
H -0.547 -0.247 -2.392
C 0.308 2.967 0.211
H 0.413 3.906 0.749
H 1.048 2.923 -0.583
H 0.458 2.137 0.896
H -0.690 2.903 -0.216

19
C=C(O)COC and C, energy gained on contact 1.6 kcal/mol
C 2.538 -1.056 -0.534
C 1.341 -0.489 -0.401
O 0.441 -0.481 -1.421
C 0.874 0.228 0.834
O -0.474 -0.090 1.131
C -0.613 -1.418 1.606
H 3.227 -1.046 0.295
H 2.840 -1.510 -1.465
H -0.398 -0.167 -1.063
H 1.532 -0.005 1.675
H 0.886 1.304 0.661
H -1.671 -1.580 1.786
H -0.252 -2.144 0.874
H -0.060 -1.552 2.539
C -2.040 2.000 -1.302
H -1.095 2.095 -1.830
H -2.702 1.345 -1.864
H -1.871 1.587 -0.311
H -2.501 2.980 -1.210

22
O=CC1CC1 and c1ccncc1, energy gained on contact 3.6 kcal/mol
O -0.536 -2.665 -0.206
C -0.986 -2.845 -1.317
C -1.352 -1.763 -2.247
C -0.481 -0.518 -2.255
C -1.829 -0.456 -1.643
H -1.144 -3.872 -1.687
H -1.787 -2.076 -3.184
H -0.332 -0.053 -3.217
H 0.366 -0.516 -1.586
H -1.880 -0.439 -0.565
H -2.620 0.055 -2.169
C 0.963 1.827 2.913
C 1.565 2.590 1.921
C 1.755 2.018 0.670
N 1.390 0.770 0.361
C 0.811 0.046 1.325
C 0.579 0.529 2.608
H 0.797 2.236 3.900
H 1.880 3.606 2.107
H 2.221 2.586 -0.125
H 0.512 -0.957 1.049
H 0.107 -0.104 3.345